## Bond dissociation enthalpies, calculated (isolated molecules, 298.15 K, from a machine-learned potential, ±1.6 kJ/mol)

### NN=CCCl

bond: radicals formed; bond dissociation enthalpy (kJ/mol)
C-H: NN=[C]CCl + hydrogen atom, [H]; 431.1
C-C: [CH]=NN + [CH2]Cl; 381.4
N-H: [NH]N=CCCl + hydrogen atom, [H]; 381.1
C-H: NN=C[CH]Cl + hydrogen atom, [H]; 350.0
C-Cl: [CH2]C=NN + chlorine atom, [Cl]; 281.2
N-N: amino radical, [NH2] + [N]=CCCl; 267.6

### NN=CCF

C-H: NN=[C]CF + hydrogen atom, [H]; 429.2
C-F: [CH2]C=NN + fluorine atom, [F]; 396.3
C-C: [CH]=NN + [CH2]F; 392.6
N-H: [NH]N=CCF + hydrogen atom, [H]; 379.3
C-H: NN=C[CH]F + hydrogen atom, [H]; 353.6
N-N: amino radical, [NH2] + [N]=CCF; 267.3

### NN=CCO

O-H: NN=CC[O] + hydrogen atom, [H]; 446.9
C-H: NN=[C]CO + hydrogen atom, [H]; 428.1
C-C: [CH]=NN + [CH2]O; 380.1
N-H: [NH]N=CCO + hydrogen atom, [H]; 378.9
C-O: [CH2]C=NN + hydroxyl radical, [OH]; 327.5
C-H: NN=C[CH]O + hydrogen atom, [H]; 320.1
N-N: amino radical, [NH2] + [N]=CCO; 267.3

### NN=CCl

C-H: NN=[C]Cl + hydrogen atom, [H]; 447.9
N-H: [NH]N=CCl + hydrogen atom, [H]; 391.4
C-Cl: [CH]=NN + chlorine atom, [Cl]; 380.5
N-N: amino radical, [NH2] + [N]=CCl; 286.3

### NN=CF

C-F: [CH]=NN + fluorine atom, [F]; 504.2
C-H: NN=[C]F + hydrogen atom, [H]; 461.3
N-H: [NH]N=CF + hydrogen atom, [H]; 389.7
N-N: amino radical, [NH2] + [N]=CF; 292.5

### NN=CO

C-H: NN=[C]O + hydrogen atom, [H]; 454.2
C-O: [CH]=NN + hydroxyl radical, [OH]; 451.3
N-H: [NH]N=CO + hydrogen atom, [H]; 355.9
O-H: NN=C[O] + hydrogen atom, [H]; 311.5
N-N: amino radical, [NH2] + [N]=CO; 281.5

### NN=COC(F)(F)F

C-F: NN=CO[C](F)F + fluorine atom, [F]; 534.9
C-H: NN=[C]OC(F)(F)F + hydrogen atom, [H]; 455.5
C-O: [CH]=NN + [O]C(F)(F)F; 437.9
N-H: [NH]N=COC(F)(F)F + hydrogen atom, [H]; 389.3
N-N: amino radical, [NH2] + [N]=COC(F)(F)F; 291.5
C-O: NN=C[O] + F[C](F)F; 277.6

### NN=CS

C-H: NN=[C]S + hydrogen atom, [H]; 424.5
N-H: [NH]N=CS + hydrogen atom, [H]; 360.3
C-S: [CH]=NN + sulfanyl radical, [SH]; 339.0
S-H: NN=C[S] + hydrogen atom, [H]; 314.0
N-N: amino radical, [NH2] + [N]=CS; 266.2